# Enthalpies of homolysis (calculated, isolated molecules, 298.15 K, some bonds left out, ±0.5 kcal/mol)

## CN(C)N1CCN(Cl)CC1

| bond | radicals formed | enthalpy of homolysis (kcal/mol) |
| --- | --- | --- |
| C-N | [CH3] (methyl radical) + C[N]N1CCN(Cl)CC1 | 64.4 |
| N-N | C[N]C + ClN1CC[N]CC1 | 58.2 |
| Cl-N | CN(C)N1CC[N]CC1 + [Cl] (chlorine atom) | 59.5 |
| C-H | [CH2]N(C)N1CCN(Cl)CC1 + [H] (hydrogen atom) | 92.9 |
| C-H | CN(C)N1[CH]CN(Cl)CC1 + [H] (hydrogen atom) | 93.0 |

## CN(C)N1CCN(F)CC1

| bond | radicals formed | enthalpy of homolysis (kcal/mol) |
| --- | --- | --- |
| C-N | [CH3] (methyl radical) + C[N]N1CCN(F)CC1 | 64.3 |
| N-N | C[N]C + FN1CC[N]CC1 | 57.5 |
| F-N | CN(C)N1CC[N]CC1 + [F] (fluorine atom) | 72.2 |
| C-H | [CH2]N(C)N1CCN(F)CC1 + [H] (hydrogen atom) | 92.9 |
| C-H | CN(C)N1[CH]CN(F)CC1 + [H] (hydrogen atom) | 93.2 |

## CN(C)N1CCN(S)CC1

| bond | radicals formed | enthalpy of homolysis (kcal/mol) |
| --- | --- | --- |
| C-N | [CH3] (methyl radical) + C[N]N1CCN(S)CC1 | 64.2 |
| N-N | C[N]C + SN1CC[N]CC1 | 58.2 |
| N-S | CN(C)N1CC[N]CC1 + [SH] (sulfanyl radical) | 63.5 |
| C-H | [CH2]N(C)N1CCN(S)CC1 + [H] (hydrogen atom) | 92.8 |
| C-H | CN(C)N1[CH]CN(S)CC1 + [H] (hydrogen atom) | 93.1 |
| C-H | CN(C)N1C[CH]N(S)CC1 + [H] (hydrogen atom) | 95.1 |
| S-H | CN(C)N1CCN([S])CC1 + [H] (hydrogen atom) | 70.6 |